**Calculated bond strengths of O=CN1CCC(Cc2ccccc2)CC1=O (isolated molecules, 298.15 K, ±0.6 kcal/mol)**

bond	radicals formed	bond dissociation enthalpy (kcal/mol)
C-H	O=CN1CCC(Cc2cc[c]cc2)CC1=O + [H] (hydrogen atom)	113.3
C-H	O=CN1CCC(Cc2c[c]ccc2)CC1=O + [H] (hydrogen atom)	112.9
C-H	O=CN1CCC(Cc2[c]cccc2)CC1=O + [H] (hydrogen atom)	112.4
C-C	[CH2]C1CCN(C=O)C(=O)C1 + [c]1ccccc1 (phenyl radical)	103.9
C-H	O=CN1C[CH]C(Cc2ccccc2)CC1=O + [H] (hydrogen atom)	100.1
C-N	[CH]=O (formyl radical) + O=C1CC(Cc2ccccc2)CC[N]1	99.4
C-H	O=[C]N1CCC(Cc2ccccc2)CC1=O + [H] (hydrogen atom)	97.1
C-H	O=CN1CC[C](Cc2ccccc2)CC1=O + [H] (hydrogen atom)	96.7
C-H	O=CN1[CH]CC(Cc2ccccc2)CC1=O + [H] (hydrogen atom)	93.6
C-H	O=CN1CCC(Cc2ccccc2)[CH]C1=O + [H] (hydrogen atom)	92.8
C-H	O=CN1CCC([CH]c2ccccc2)CC1=O + [H] (hydrogen atom)	89.0
C-C	O=CN1CC[CH]CC1=O + [CH2]c1ccccc1 (benzyl radical)	76.6